Calculated positions (Å), relaxed molecules. Atoms in the order of the SMILES, hydrogens last

# N[C@H](CC=O)c1ccncc1

atom x y z
N1 0.673 1.626 -1.510
C2 0.417 0.243 -1.104
C3 -0.917 -0.179 -1.713
C4 -1.210 -1.650 -1.624
O5 -0.402 -2.490 -1.312
C6 0.363 0.163 0.404
C7 0.903 -0.918 1.091
C8 0.799 -0.959 2.476
N9 0.207 -0.011 3.207
C10 -0.305 1.026 2.537
C11 -0.254 1.160 1.155
H12 1.542 1.951 -1.104
H13 0.781 1.678 -2.516
H14 1.183 -0.458 -1.448
H15 -0.939 0.075 -2.780
H16 -1.738 0.381 -1.257
H17 -2.241 -1.942 -1.893
H18 1.381 -1.726 0.555
H19 1.211 -1.794 3.027
H20 -0.779 1.791 3.139
H21 -0.673 2.030 0.671

Bonds of each atom but hydrogen, with their lengths:
N1: C2 1.464, H12 1.013, H13 1.013
C2: N1 1.464, C3 1.526, C6 1.511, H14 1.094
C3: C2 1.526, C4 1.503, H15 1.097, H16 1.093
C4: C3 1.503, O5 1.207, H17 1.105
O5: C4 1.207
C6: C2 1.511, C7 1.390, C11 1.392
C7: C6 1.390, C8 1.390, H18 1.081
C8: C7 1.390, N9 1.335, H19 1.082
N9: C8 1.335, C10 1.337
C10: N9 1.337, C11 1.389, H20 1.083
C11: C6 1.392, C10 1.389, H21 1.080

Double bond: C4=O5
Aromatic bonds: C6:C7, C6:C11, C7:C8, C8:N9, N9:C10, C10:C11

Angles: N1–C2–C3 108°, N1–C2–C6 109°, C3–C2–C6 111°, C2–C3–C4 115°, C3–C4–O5 124°, C2–C6–C7 121°, C2–C6–C11 121°, C7–C6–C11 118°, C6–C7–C8 119°, C7–C8–N9 124°, C8–N9–C10 116°, N9–C10–C11 124°, C6–C11–C10 119°

# O=C(CB(O)O)[C@H](O)S

atom x y z
O1 1.798 0.380 0.276
C2 0.799 -0.148 -0.177
C3 -0.190 -0.869 0.679
B4 -0.738 0.061 1.865
O5 -2.005 -0.050 2.339
O6 0.067 0.963 2.465
C7 0.530 -0.009 -1.668
O8 1.647 0.439 -2.344
S9 -0.922 1.118 -1.774
H10 -0.984 -1.306 0.079
H11 0.357 -1.678 1.173
H12 -2.543 -0.675 1.856
H13 0.943 0.983 2.063
H14 0.221 -0.968 -2.081
H15 2.191 0.902 -1.690
H16 -1.169 0.857 -3.062

Bonds of each atom but hydrogen, with their lengths:
O1: C2 1.217
C2: O1 1.217, C3 1.494, C7 1.521
C3: C2 1.494, B4 1.604, H10 1.087, H11 1.094
B4: C3 1.604, O5 1.357, O6 1.350
O5: B4 1.357, H12 0.956
O6: B4 1.350, H13 0.964
C7: C2 1.521, O8 1.380, S9 1.841, H14 1.089
O8: C7 1.380, H15 0.969
S9: C7 1.841, H16 1.337

Double bond: O1=C2

Angles: O1–C2–C3 123°, O1–C2–C7 118°, C3–C2–C7 119°, C2–C3–B4 112°, C3–B4–O5 122°, C3–B4–O6 121°, O5–B4–O6 117°, C2–C7–O8 112°, C2–C7–S9 105°, O8–C7–S9 114°

# C[Si](C)(C)O/C=C\C(N)=O

atom x y z
C1 2.279 0.103 -1.115
Si2 0.441 0.318 -1.146
C3 -0.051 2.083 -1.447
C4 -0.377 -0.816 -2.367
O5 -0.043 -0.118 0.399
C6 -1.336 -0.111 0.806
C7 -1.746 -0.460 2.030
C8 -0.932 -0.915 3.182
N9 0.409 -1.008 2.993
O10 -1.464 -1.192 4.245
H11 2.714 0.362 -2.080
H12 2.736 0.743 -0.360
H13 2.548 -0.930 -0.893
H14 0.272 2.409 -2.438
H15 0.401 2.747 -0.711
H16 -1.133 2.213 -1.397
H17 -1.463 -0.724 -2.336
H18 -0.056 -0.584 -3.383
H19 -0.123 -1.856 -2.164
H20 -2.065 0.204 0.066
H21 -2.804 -0.412 2.233
H22 0.822 -0.759 2.114
H23 0.968 -1.300 3.771

Bonds of each atom but hydrogen, with their lengths:
C1: Si2 1.851, H11 1.090, H12 1.090, H13 1.090
Si2: C1 1.851, C3 1.857, C4 1.856, O5 1.677
C3: Si2 1.857, H14 1.092, H15 1.089, H16 1.091
C4: Si2 1.856, H17 1.090, H18 1.090, H19 1.090
O5: Si2 1.677, C6 1.356
C6: O5 1.356, C7 1.337, H20 1.085
C7: C6 1.337, C8 1.482, H21 1.078
C8: C7 1.482, N9 1.357, O10 1.221
N9: C8 1.357, H22 1.003, H23 1.002
O10: C8 1.221

Double bonds: C6=C7, C8=O10

Angles: C1–Si2–C3 112°, C1–Si2–C4 112°, C1–Si2–O5 104°, C3–Si2–C4 111°, C3–Si2–O5 109°, C4–Si2–O5 109°, Si2–O5–C6 123°, O5–C6–C7 124°, C6–C7–C8 129°, C7–C8–N9 117°, C7–C8–O10 120°, N9–C8–O10 122°

# N#Cc1ccc(N[C@H](CCl)C(=O)O)cc1

atom x y z
N1 1.346 0.362 5.694
C2 1.162 0.353 4.550
C3 0.938 0.342 3.137
C4 -0.079 -0.438 2.591
C5 -0.299 -0.454 1.221
C6 0.496 0.319 0.366
N7 0.324 0.326 -0.999
C8 -0.838 -0.208 -1.639
C9 -0.728 -1.697 -1.957
Cl10 0.534 -1.998 -3.173
C11 -1.091 0.591 -2.904
O12 -0.429 1.527 -3.264
O13 -2.159 0.128 -3.567
C14 1.522 1.100 0.925
C15 1.738 1.113 2.286
H16 -0.700 -1.035 3.242
H17 -1.092 -1.075 0.831
H18 0.777 1.062 -1.516
H19 -1.730 -0.080 -1.011
H20 -1.664 -2.076 -2.356
H21 -0.449 -2.248 -1.064
H22 -2.252 0.667 -4.364
H23 2.144 1.697 0.273
H24 2.528 1.721 2.702

Bonds of each atom but hydrogen, with their lengths:
N1: C2 1.159
C2: N1 1.159, C3 1.431
C3: C2 1.431, C4 1.393, C15 1.400
C4: C3 1.393, C5 1.388, H16 1.080
C5: C4 1.388, C6 1.400, H17 1.080
C6: C5 1.400, N7 1.376, C14 1.405
N7: C6 1.376, C8 1.430, H18 1.007
C8: N7 1.430, C9 1.527, C11 1.517, H19 1.098
C9: C8 1.527, Cl10 1.778, H20 1.086, H21 1.086
Cl10: C9 1.778
C11: C8 1.517, O12 1.202, O13 1.340
O12: C11 1.202
O13: C11 1.340, H22 0.967
C14: C6 1.405, C15 1.378, H23 1.081
C15: C3 1.400, C14 1.378, H24 1.080

Double bond: C11=O12
Triple bond: N1#C2
Aromatic bonds: C3:C4, C3:C15, C4:C5, C5:C6, C6:C14, C14:C15

Angles: N1–C2–C3 180°, C2–C3–C4 120°, C2–C3–C15 120°, C4–C3–C15 119°, C3–C4–C5 121°, C4–C5–C6 120°, C5–C6–N7 123°, C5–C6–C14 119°, N7–C6–C14 119°, C6–N7–C8 123°, N7–C8–C9 114°, N7–C8–C11 108°, C9–C8–C11 111°, C8–C9–Cl10 111°, C8–C11–O12 125°, C8–C11–O13 111°, O12–C11–O13 124°, C6–C14–C15 121°, C3–C15–C14 120°